# Conformers (calculated, isolated molecules, atoms numbered as in the SMILES, hydrogens last, ±0.1 kcal/mol)

## N#C/C(=C\Oc1ccccc1)C1CC1

| conformer | shape | ΔE (kcal/mol) |
| --- | --- | --- |
| 1 | C3-C4-O5-C6 159°; C4-O5-C6-C7 149°; C2-C3-C12-C13 -76° | 0.00 |
| 2 | C3-C4-O5-C6 -160°; C4-O5-C6-C7 32°; C2-C3-C12-C13 -78° | 0.06 |

## Cc1ccc([C@@H](C)[C@@H](Cc2cnnnc2N)OC(C)(C)C)[nH]1

| conformer | shape | ΔE (kcal/mol) |
| --- | --- | --- |
| 1 | C4-C5-C6-C7 17°; C5-C6-C8-C9 -59°; C6-C8-C9-C10 90°; C8-C9-C10-C11 78°; N14-C15-N16-H36 -139°; hydrogen bond N22-H···O17 2.13 Å | 0.00 |
| 2 | C4-C5-C6-C7 6°; C5-C6-C8-C9 -52°; C6-C8-C9-C10 -71°; C8-C9-C10-C11 -75°; N14-C15-N16-H36 11°; hydrogen bond N22-H···O17 2.11 Å | 0.50 |
| 3 | C4-C5-C6-C7 158°; C5-C6-C8-C9 -73°; C6-C8-C9-C10 45°; C8-C9-C10-C11 -117°; N14-C15-N16-H36 15°; hydrogen bond N16-H···O17 1.91 Å | 0.52 |
| 4 | C4-C5-C6-C7 3°; C5-C6-C8-C9 -62°; C6-C8-C9-C10 67°; C8-C9-C10-C11 69°; N14-C15-N16-H36 151°; hydrogen bond N22-H···O17 2.16 Å | 2.81 |
| 5 | C4-C5-C6-C7 110°; C5-C6-C8-C9 54°; C6-C8-C9-C10 -71°; C8-C9-C10-C11 120°; N14-C15-N16-H36 17° | 4.01 |

## Cc1ccc([C@@H](C)[C@H](Cc2cnnnc2N)OC(C)(C)C)[nH]1

| conformer | shape | ΔE (kcal/mol) |
| --- | --- | --- |
| 1 | C4-C5-C6-C7 -22°; C5-C6-C8-C9 175°; C6-C8-C9-C10 -43°; C8-C9-C10-C11 117°; N14-C15-N16-H36 -11°; hydrogen bond N16-H···O17 1.88 Å | 0.00 |
| 2 | C4-C5-C6-C7 105°; C5-C6-C8-C9 61°; C6-C8-C9-C10 -58°; C8-C9-C10-C11 112°; N14-C15-N16-H36 -149°; hydrogen bond N16-H···O17 1.97 Å; hydrogen bond N22-H···O17 2.22 Å | 0.87 |
| 3 | C4-C5-C6-C7 169°; C5-C6-C8-C9 -50°; C6-C8-C9-C10 -49°; C8-C9-C10-C11 115°; N14-C15-N16-H36 -154°; hydrogen bond N16-H···O17 1.91 Å | 1.47 |
| 4 | C4-C5-C6-C7 165°; C5-C6-C8-C9 -77°; C6-C8-C9-C10 47°; C8-C9-C10-C11 -116°; N14-C15-N16-H36 15° | 2.89 |
| 5 | C4-C5-C6-C7 -83°; C5-C6-C8-C9 49°; C6-C8-C9-C10 46°; C8-C9-C10-C11 -107°; N14-C15-N16-H36 -16° | 3.85 |

## CO/C(COc1ccccc1)=N/CBr

| conformer | shape | ΔE (kcal/mol) |
| --- | --- | --- |
| 1 | C1-O2-C3-C4 -176°; O2-C3-C4-O5 -140°; C3-C4-O5-C6 69°; C4-O5-C6-C7 1°; C3-N12-C13-Br14 66° | 0.00 |
| 2 | C1-O2-C3-C4 179°; O2-C3-C4-O5 133°; C3-C4-O5-C6 -72°; C4-O5-C6-C7 -179°; C3-N12-C13-Br14 105° | 0.77 |
| 3 | C1-O2-C3-C4 -179°; O2-C3-C4-O5 15°; C3-C4-O5-C6 73°; C4-O5-C6-C7 -180°; C3-N12-C13-Br14 83° | 0.81 |
| 4 | C1-O2-C3-C4 -180°; O2-C3-C4-O5 -110°; C3-C4-O5-C6 -179°; C4-O5-C6-C7 179°; C3-N12-C13-Br14 85° | 0.90 |
| 5 | C1-O2-C3-C4 179°; O2-C3-C4-O5 -29°; C3-C4-O5-C6 -69°; C4-O5-C6-C7 179°; C3-N12-C13-Br14 72° | 1.09 |

## CO/C(COc1ccccc1)=N\CBr

| conformer | shape | ΔE (kcal/mol) |
| --- | --- | --- |
| 1 | C1-O2-C3-C4 2°; O2-C3-C4-O5 48°; C3-C4-O5-C6 69°; C4-O5-C6-C7 -1°; C3-N12-C13-Br14 -83° | 0.00 |
| 2 | C1-O2-C3-C4 5°; O2-C3-C4-O5 52°; C3-C4-O5-C6 74°; C4-O5-C6-C7 -2°; C3-N12-C13-Br14 77° | 0.12 |
| 3 | C1-O2-C3-C4 3°; O2-C3-C4-O5 60°; C3-C4-O5-C6 -177°; C4-O5-C6-C7 179°; C3-N12-C13-Br14 78° | 0.96 |
| 4 | C1-O2-C3-C4 -2°; O2-C3-C4-O5 55°; C3-C4-O5-C6 73°; C4-O5-C6-C7 180°; C3-N12-C13-Br14 -179° | 1.45 |

## CC(=O)C(=O)CCC(=O)F

| conformer | shape | ΔE (kcal/mol) |
| --- | --- | --- |
| 1 | C1-C2-C4-O5 -6°; C2-C4-C6-C7 -170°; C4-C6-C7-C8 67°; C6-C7-C8-O9 6° | 0.00 |
| 2 | C1-C2-C4-O5 3°; C2-C4-C6-C7 -177°; C4-C6-C7-C8 -177°; C6-C7-C8-O9 4° | 1.12 |